Geometry and vibrations of CC#C[C@@H]1CC[C@@H]1C, C8H12 (calculated, gas phase, Å, at the energy minimum)

Vibrational wavenumbers, cm⁻¹: 18, 83, 92, 174, 244, 245, 296, 345, 364, 474, 508, 640, 737, 805, 886, 896, 924, 962, 977, 1021, 1056, 1057, 1086, 1128, 1170, 1197, 1220, 1248, 1260, 1277, 1283, 1359, 1375, 1418, 1420, 1485, 1493, 1494, 1499, 1502, 1507, 2308, 3034, 3046, 3059, 3062, 3075, 3080, 3109, 3115, 3118, 3119, 3120, 3140
Zero-point energy: 4.811 eV
Entropy at 298.15 K (vibrations below 60 cm^-1 counted as 60): 392.2 J/(mol K)
Rotational constants (GHz): 4.253, 1.121, 0.978

20
CC#C[C@@H]1CC[C@@H]1C C8H12
C 0.107 -0.149 -3.628
C 0.328 0.126 -2.211
C 0.521 0.361 -1.042
C 0.729 0.609 0.375
C 1.309 -0.524 1.260
C 0.364 -0.064 2.390
C -0.505 0.658 1.331
C -1.681 -0.171 0.859
H 0.665 -1.029 -3.941
H 0.429 0.692 -4.240
H -0.948 -0.329 -3.827
H 1.321 1.515 0.509
H 2.380 -0.504 1.446
H 1.033 -1.501 0.868
H -0.129 -0.836 2.978
H 0.854 0.638 3.062
H -0.833 1.664 1.591
H -2.140 0.267 -0.026
H -1.370 -1.184 0.602
H -2.435 -0.237 1.644